# Calculated geometry and vibrations (gas phase, Å, at the energy minimum)

## C=C[C@H]([P@@](C)c1nccc(OC)n1)C(F)(F)CN, C11H16F2N3OP

Harmonic vibrations (cm^-1): 21, 25, 35, 71, 87, 96, 119, 128, 161, 165, 177, 189, 195, 228, 238, 248, 256, 288, 314, 342, 370, 386, 394, 423, 451, 458, 474, 573, 598, 614, 645, 673, 707, 722, 774, 798, 839, 846, 871, 881, 894, 915, 932, 936, 978, 1000, 1004, 1028, 1044, 1065, 1099, 1126, 1138, 1157, 1184, 1207, 1211, 1230, 1241, 1256, 1264, 1320, 1325, 1348, 1356, 1376, 1395, 1409, 1448, 1461, 1466, 1471, 1484, 1496, 1506, 1511, 1605, 1619, 1668, 1683, 3045, 3061, 3070, 3083, 3130, 3140, 3142, 3143, 3144, 3169, 3177, 3182, 3231, 3238, 3509, 3599
Zero-point energy: 705 kJ/mol
Entropy at 298.15 K (vibrations below 60 cm^-1 counted as 60): 593.8 J/(mol K)
Rotational constants (GHz): 0.744, 0.220, 0.205

34
C=C[C@H]([P@@](C)c1nccc(OC)n1)C(F)(F)CN
H -1.8091 2.8561 1.9127
C 1.9609 -0.0207 1.7713
H 2.9274 1.5536 -3.6071
C 0.0611 -2.0456 -1.0342
N -1.9040 -0.7442 0.7158
C -3.4489 -2.5953 1.7681
H 2.6287 -1.2616 0.2219
N 1.7219 2.8741 -2.5368
C -2.6800 -0.3754 1.7210
H 1.4362 0.8796 2.0633
C 1.5163 0.4377 -0.6375
H 2.3741 -0.6382 2.5556
H 0.3082 -2.3077 -0.0076
C 2.5006 0.6127 -1.7785
H -3.7455 -2.5972 0.7222
N -1.0598 1.4816 0.5669
C 2.0960 -0.3567 0.4886
H 1.2448 1.0637 -3.4387
O -3.4862 -1.2677 2.2985
F 2.8044 -0.6173 -2.3100
H -0.8849 -2.5121 -1.3008
C -1.1188 0.2082 0.1860
H -2.4491 -3.0135 1.8553
H 0.8646 2.8878 -2.0007
F 3.6768 1.0913 -1.2633
H 0.8342 -2.4084 -1.7102
H 2.4483 3.2951 -1.9739
H 1.2489 1.4335 -0.2807
H -4.1546 -3.1586 2.3676
C -1.8560 1.8230 1.5943
C -2.6949 0.9315 2.2214
C 2.0820 1.5248 -2.9196
H -3.3343 1.2070 3.0446
P -0.1095 -0.2413 -1.2760

## C#C[C@H]1C[C@H](C(=O)O)OC1=O, C7H6O4

Harmonic vibrations (cm^-1): 48, 70, 83, 125, 187, 255, 307, 384, 399, 474, 499, 572, 609, 624, 661, 665, 694, 769, 794, 816, 856, 976, 1006, 1039, 1084, 1114, 1153, 1178, 1197, 1274, 1292, 1310, 1339, 1378, 1436, 1504, 1835, 1877, 2190, 3055, 3086, 3136, 3148, 3464, 3767
Zero-point energy: 321 kJ/mol
Entropy at 298.15 K (vibrations below 60 cm^-1 counted as 60): 414.7 J/(mol K)
Rotational constants (GHz): 2.171, 0.771, 0.664

17
C#C[C@H]1C[C@H](C(=O)O)OC1=O
O -1.3974 0.6023 0.9044
H -0.1873 -0.4885 -1.4481
O -1.4521 -2.1069 0.3366
C 1.3465 2.0913 -2.5667
C -0.3157 -0.2201 1.3157
C -1.2469 0.9954 -0.3940
H 1.5492 -0.7021 0.2548
O -2.0515 1.6628 -0.9576
H 1.8507 2.7577 -3.2214
C 0.0756 0.4346 -0.9253
H -0.0903 0.0021 2.3540
C -0.7043 -1.6784 1.1703
C 0.7586 1.3397 -1.8331
C 0.8369 0.1115 0.3608
O -0.0445 -2.4409 2.0586
H -0.2876 -3.3579 1.8766
H 1.3602 0.9975 0.7143